## Enthalpies of homolysis (calculated, isolated molecules, 298.15 K, some bonds left out, from a machine-learned potential, ±2 kJ/mol)

### O=CC(Br)CCOc1ccccc1

| bond | radicals formed | enthalpy of homolysis (kJ/mol) |
| --- | --- | --- |
| C-C | formyl radical ([CH]=O) + Br[CH]CCOc1ccccc1 | 342 |
| C-Br | O=C[CH]CCOc1ccccc1 + bromine atom ([Br]) | 255 |
| C-C | O=C[CH]Br + [CH2]COc1ccccc1 | 350 |
| C-C | [CH2]C(Br)C=O + [CH2]Oc1ccccc1 | 365 |
| C-O | [CH2]CC(Br)C=O + phenoxy radical ([O]c1ccccc1) | 286 |
| C-O | [O]CCC(Br)C=O + phenyl radical ([c]1ccccc1) | 428 |
| C-H | O=[C]C(Br)CCOc1ccccc1 + hydrogen atom ([H]) | 378 |
| C-H | O=C[C](Br)CCOc1ccccc1 + hydrogen atom ([H]) | 370 |
| C-H | O=CC(Br)[CH]COc1ccccc1 + hydrogen atom ([H]) | 410 |
| C-H | O=CC(Br)C[CH]Oc1ccccc1 + hydrogen atom ([H]) | 404 |
| C-H | O=CC(Br)CCOc1[c]cccc1 + hydrogen atom ([H]) | 471 |
| C-H | O=CC(Br)CCOc1c[c]ccc1 + hydrogen atom ([H]) | 471 |
| C-H | O=CC(Br)CCOc1cc[c]cc1 + hydrogen atom ([H]) | 476 |

### O=CCCC(Br)CCO

| bond | radicals formed | enthalpy of homolysis (kJ/mol) |
| --- | --- | --- |
| C-C | formyl radical ([CH]=O) + [CH2]CC(Br)CCO | 358 |
| C-C | [CH2]C=O + [CH2]C(Br)CCO | 344 |
| C-C | [CH2]CC=O + OCC[CH]Br | 381 |
| C-Br | O=CCC[CH]CCO + bromine atom ([Br]) | 297 |
| C-C | O=CCC[CH]Br + [CH2]CO | 381 |
| C-C | [CH2]C(Br)CCC=O + [CH2]O | 359 |
| C-O | [CH2]CC(Br)CCC=O + hydroxyl radical ([OH]) | 400 |
| C-H | O=[C]CCC(Br)CCO + hydrogen atom ([H]) | 379 |
| C-H | O=C[CH]CC(Br)CCO + hydrogen atom ([H]) | 384 |
| C-H | O=CC[CH]C(Br)CCO + hydrogen atom ([H]) | 402 |
| C-H | O=CCC[C](Br)CCO + hydrogen atom ([H]) | 401 |
| C-H | O=CCCC(Br)[CH]CO + hydrogen atom ([H]) | 407 |
| C-H | O=CCCC(Br)C[CH]O + hydrogen atom ([H]) | 405 |
| O-H | [O]CCC(Br)CCC=O + hydrogen atom ([H]) | 444 |

### O=[N+]([O-])c1ccc(CCCBr)cc1

| bond | radicals formed | enthalpy of homolysis (kJ/mol) |
| --- | --- | --- |
| C-C | O=[N+]([O-])c1cc[c]cc1 + [CH2]CCBr | 439 |
| C-C | [CH2]c1ccc([N+](=O)[O-])cc1 + [CH2]CBr | 317 |
| C-C | [CH2]Cc1ccc([N+](=O)[O-])cc1 + [CH2]Br | 381 |
| C-Br | [CH2]CCc1ccc([N+](=O)[O-])cc1 + bromine atom ([Br]) | 302 |
| C-H | O=[N+]([O-])c1[c]cc(CCCBr)cc1 + hydrogen atom ([H]) | 483 |
| C-H | O=[N+]([O-])c1c[c]c(CCCBr)cc1 + hydrogen atom ([H]) | 473 |
| C-H | O=[N+]([O-])c1ccc([CH]CCBr)cc1 + hydrogen atom ([H]) | 371 |
| C-H | O=[N+]([O-])c1ccc(C[CH]CBr)cc1 + hydrogen atom ([H]) | 405 |
| C-H | O=[N+]([O-])c1ccc(CC[CH]Br)cc1 + hydrogen atom ([H]) | 415 |
| C-N | O=[N+][O-] + BrCCCc1cc[c]cc1 | 310 |

### OB(O)C(Br)CCc1ccncc1

| bond | radicals formed | enthalpy of homolysis (kJ/mol) |
| --- | --- | --- |
| B-O | hydroxyl radical ([OH]) + O[B]C(Br)CCc1ccncc1 | 622 |
| C-B | O[B]O + Br[CH]CCc1ccncc1 | 431 |
| C-Br | OB(O)[CH]CCc1ccncc1 + bromine atom ([Br]) | 283 |
| C-C | OB(O)[CH]Br + [CH2]Cc1ccncc1 | 353 |
| C-C | [CH2]C(Br)B(O)O + [CH2]c1ccncc1 | 325 |
| C-C | [CH2]CC(Br)B(O)O + [c]1ccncc1 | 437 |
| O-H | [O]B(O)C(Br)CCc1ccncc1 + hydrogen atom ([H]) | 487 |
| C-H | OB(O)[C](Br)CCc1ccncc1 + hydrogen atom ([H]) | 379 |
| C-H | OB(O)C(Br)C[CH]c1ccncc1 + hydrogen atom ([H]) | 376 |
| C-H | OB(O)C(Br)CCc1[c]cncc1 + hydrogen atom ([H]) | 475 |
| C-H | OB(O)C(Br)CCc1c[c]ncc1 + hydrogen atom ([H]) | 449 |

### OB(O)CCCBr

| bond | radicals formed | enthalpy of homolysis (kJ/mol) |
| --- | --- | --- |
| B-O | hydroxyl radical ([OH]) + O[B]CCCBr | 624 |
| C-B | O[B]O + [CH2]CCBr | 433 |
| C-C | [CH2]B(O)O + [CH2]CBr | 347 |
| C-C | [CH2]CB(O)O + [CH2]Br | 371 |
| C-Br | [CH2]CCB(O)O + bromine atom ([Br]) | 298 |
| O-H | [O]B(O)CCCBr + hydrogen atom ([H]) | 478 |
| C-H | OB(O)[CH]CCBr + hydrogen atom ([H]) | 399 |
| C-H | OB(O)C[CH]CBr + hydrogen atom ([H]) | 387 |
| C-H | OB(O)CC[CH]Br + hydrogen atom ([H]) | 413 |

### OCC(Br)CCC1CO1

| bond | radicals formed | enthalpy of homolysis (kJ/mol) |
| --- | --- | --- |
| C-O | hydroxyl radical ([OH]) + [CH2]C(Br)CCC1CO1 | 392 |
| C-C | [CH2]O + Br[CH]CCC1CO1 | 367 |
| C-Br | OC[CH]CCC1CO1 + bromine atom ([Br]) | 299 |
| C-C | OC[CH]Br + [CH2]CC1CO1 | 384 |
| C-C | [CH2]C(Br)CO + [CH2]C1CO1 | 359 |
| C-C | [CH2]CC(Br)CO + [CH]1CO1 | 406 |
| O-H | [O]CC(Br)CCC1CO1 + hydrogen atom ([H]) | 448 |
| C-H | O[CH]C(Br)CCC1CO1 + hydrogen atom ([H]) | 392 |
| C-H | OC[C](Br)CCC1CO1 + hydrogen atom ([H]) | 415 |
| C-H | OCC(Br)[CH]CC1CO1 + hydrogen atom ([H]) | 403 |
| C-H | OCC(Br)C[CH]C1CO1 + hydrogen atom ([H]) | 414 |
| C-H | OCC(Br)CC[C]1CO1 + hydrogen atom ([H]) | 431 |
| C-H | OCC(Br)CCC1[CH]O1 + hydrogen atom ([H]) | 435 |

### OCCCCC(Br)c1ccncc1

| bond | radicals formed | enthalpy of homolysis (kJ/mol) |
| --- | --- | --- |
| C-O | hydroxyl radical ([OH]) + [CH2]CCCC(Br)c1ccncc1 | 394 |
| C-C | [CH2]O + [CH2]CCC(Br)c1ccncc1 | 360 |
| C-C | [CH2]CO + [CH2]CC(Br)c1ccncc1 | 375 |
| C-C | [CH2]CCO + [CH2]C(Br)c1ccncc1 | 368 |
| C-C | [CH2]CCCO + Br[CH]c1ccncc1 | 330 |
| C-Br | OCCCC[CH]c1ccncc1 + bromine atom ([Br]) | 250 |
| C-C | OCCCC[CH]Br + [c]1ccncc1 | 421 |
| O-H | [O]CCCCC(Br)c1ccncc1 + hydrogen atom ([H]) | 440 |
| C-H | O[CH]CCCC(Br)c1ccncc1 + hydrogen atom ([H]) | 394 |
| C-H | OC[CH]CCC(Br)c1ccncc1 + hydrogen atom ([H]) | 415 |
| C-H | OCC[CH]CC(Br)c1ccncc1 + hydrogen atom ([H]) | 412 |
| C-H | OCCC[CH]C(Br)c1ccncc1 + hydrogen atom ([H]) | 400 |
| C-H | OCCCC[C](Br)c1ccncc1 + hydrogen atom ([H]) | 365 |
| C-H | OCCCCC(Br)c1[c]cncc1 + hydrogen atom ([H]) | 474 |
| C-H | OCCCCC(Br)c1c[c]ncc1 + hydrogen atom ([H]) | 448 |

### C#CC(Cl)CCc1ccc(OC)cc1

| bond | radicals formed | enthalpy of homolysis (kJ/mol) |
| --- | --- | --- |
| C-C | [C]#C + COc1ccc(CC[CH]Cl)cc1 | 503 |
| C-Cl | C#C[CH]CCc1ccc(OC)cc1 + chlorine atom ([Cl]) | 302 |
| C-C | C#C[CH]Cl + [CH2]Cc1ccc(OC)cc1 | 334 |
| C-C | C#CC([CH2])Cl + [CH2]c1ccc(OC)cc1 | 331 |
| C-C | C#CC(Cl)C[CH2] + COc1cc[c]cc1 | 439 |
| C-O | C#CC(Cl)CCc1cc[c]cc1 + methoxy radical (C[O]) | 426 |
| C-O | C#CC(Cl)CCc1ccc([O])cc1 + methyl radical ([CH3]) | 270 |
| C-H | [C]#CC(Cl)CCc1ccc(OC)cc1 + hydrogen atom ([H]) | 559 |
| C-H | C#C[C](Cl)CCc1ccc(OC)cc1 + hydrogen atom ([H]) | 361 |
| C-H | C#CC(Cl)[CH]Cc1ccc(OC)cc1 + hydrogen atom ([H]) | 415 |
| C-H | C#CC(Cl)C[CH]c1ccc(OC)cc1 + hydrogen atom ([H]) | 371 |
| C-H | C#CC(Cl)CCc1[c]cc(OC)cc1 + hydrogen atom ([H]) | 472 |
| C-H | C#CC(Cl)CCc1c[c]c(OC)cc1 + hydrogen atom ([H]) | 471 |
| C-H | C#CC(Cl)CCc1ccc(O[CH2])cc1 + hydrogen atom ([H]) | 408 |